Vibrations (calculated, isolated molecules, harmonic)

c1cc(C2CC2)on1, C6H7NO:

Frequencies (harmonic, cm-1): 27, 151, 201, 366, 426, 621, 638, 706, 785, 797, 835, 901, 907, 910, 930, 956, 1002, 1050, 1061, 1085, 1099, 1129, 1200, 1206, 1229, 1235, 1364, 1415, 1474, 1511, 1534, 1645, 3154, 3158, 3191, 3242, 3252, 3255, 3287
Zero-point energy: 75.7 kcal/mol
Entropy at 298.15 K (vibrations below 60 cm^-1 counted as 60): 343.0 J/(mol K)
Rotational constants (GHz): 6.101, 1.440, 1.270

COC(=O)[C@@H]1CC[C@@H]([P@@](C)CCC(=O)c2cnno2)CS1, C13H19N2O4PS:

Frequencies (harmonic, cm-1): 12, 16, 21, 35, 43, 51, 77, 99, 109, 127, 155, 158, 182, 186, 195, 206, 227, 236, 244, 280, 297, 318, 326, 338, 360, 408, 427, 455, 479, 486, 513, 623, 642, 656, 675, 684, 689, 726, 735, 741, 767, 812, 835, 838, 857, 872, 897, 910, 926, 940, 961, 975, 977, 990, 1046, 1050, 1055, 1084, 1092, 1113, 1122, 1161, 1168, 1185, 1189, 1195, 1211, 1223, 1245, 1260, 1274, 1290, 1299, 1305, 1328, 1343, 1354, 1362, 1386, 1389, 1404, 1421, 1454, 1458, 1463, 1469, 1479, 1482, 1482, 1494, 1497, 1508, 1604, 1758, 1794, 3009, 3018, 3022, 3022, 3037, 3043, 3049, 3059, 3066, 3076, 3082, 3099, 3102, 3106, 3110, 3136, 3149, 3183, 3309
Zero-point energy: 198.7 kcal/mol
Entropy at 298.15 K (vibrations below 60 cm^-1 counted as 60): 659.2 J/(mol K)
Rotational constants (GHz): 0.443, 0.111, 0.098

COC(=O)[C@@H]1CC[C@H]([P@](C)CCC(=O)c2cnno2)CS1, C13H19N2O4PS:

Frequencies (harmonic, cm-1): 19, 24, 37, 43, 52, 56, 91, 100, 119, 148, 160, 163, 173, 188, 193, 208, 211, 232, 257, 269, 289, 312, 349, 357, 371, 398, 412, 428, 484, 520, 603, 612, 652, 659, 686, 692, 706, 719, 727, 741, 775, 796, 822, 835, 857, 873, 887, 899, 911, 950, 959, 971, 975, 1000, 1029, 1040, 1065, 1086, 1092, 1112, 1132, 1161, 1178, 1186, 1189, 1194, 1205, 1218, 1238, 1279, 1282, 1298, 1311, 1322, 1330, 1353, 1355, 1362, 1375, 1390, 1406, 1416, 1460, 1467, 1473, 1478, 1479, 1481, 1488, 1495, 1497, 1508, 1604, 1752, 1771, 3002, 3027, 3030, 3040, 3046, 3049, 3066, 3066, 3075, 3093, 3101, 3115, 3116, 3119, 3124, 3128, 3150, 3183, 3309
Zero-point energy: 199.2 kcal/mol
Entropy at 298.15 K (vibrations below 60 cm^-1 counted as 60): 652.6 J/(mol K)
Rotational constants (GHz): 0.458, 0.145, 0.127

CC(=O)C/C=C/C(=O)C[SiH3], C7H12O2Si:

Frequencies (harmonic, cm-1): 26, 32, 53, 71, 102, 112, 135, 152, 217, 266, 305, 401, 464, 507, 509, 547, 579, 622, 632, 748, 815, 832, 872, 884, 902, 942, 965, 966, 969, 1003, 1043, 1094, 1134, 1170, 1186, 1214, 1291, 1302, 1325, 1371, 1401, 1452, 1456, 1474, 1486, 1696, 1723, 1780, 2254, 2260, 2274, 3014, 3045, 3065, 3083, 3115, 3127, 3167, 3168, 3192
Zero-point energy: 107.2 kcal/mol
Entropy at 298.15 K (vibrations below 60 cm^-1 counted as 60): 476.2 J/(mol K)
Rotational constants (GHz): 2.082, 0.449, 0.406